**Effects of one substituent (calculated, isolated molecules, 298.15 K, machine-learned potential, ±0.02 eV)**

Bond dissociation enthalpy:

substituent: molecule; product; bond dissociation enthalpy (eV)
- acetamido: CC(=O)NCC(C)Br; CC(=O)N[CH]C(C)Br + [H]; 3.956
- mercapto: CC(Br)CS; CC(Br)[CH]S + [H]; 4.004
- acetoxy: CC(=O)OCC(C)Br; CC(=O)O[CH]C(C)Br + [H]; 4.133
- methyl: CCC(C)Br; C[CH]C(C)Br + [H]; 4.153
- hydroxymethyl: CC(Br)CCO; CC(Br)[CH]CO + [H]; 4.233

- ethynyl: C#CCC(O)[SiH3]; C#C[CH2] + O[CH][SiH3]; 3.047
- acetyl: CC(=O)CC(O)[SiH3]; [CH2]C(C)=O + O[CH][SiH3]; 3.347
- H: CC(O)[SiH3]; [CH3] + O[CH][SiH3]; 3.480
- chloro: OC([SiH3])CCl; O[CH][SiH3] + [CH2]Cl; 3.499
- bromo: OC([SiH3])CBr; O[CH][SiH3] + [CH2]Br; 3.563

Oxidation of the C(=O)-H group with hydrogen peroxide with OO:

substituent: molecule; product; reaction enthalpy (eV)
- methoxy: COC(=O)CCC=O; COC(=O)CCC(=O)O + O; -3.842
- 4-aminophenyl: Nc1ccc(C(=O)CCC=O)cc1; Nc1ccc(C(=O)CCC(=O)O)cc1 + O; -3.841
- methylthio: CSC(=O)CCC=O; CSC(=O)CCC(=O)O + O; -3.840
- phenoxy: O=CCCC(=O)Oc1ccccc1; O=C(O)CCC(=O)Oc1ccccc1 + O; -3.839
- trimethylsilyl: C[Si](C)(C)C(=O)CCC=O; C[Si](C)(C)C(=O)CCC(=O)O + O; -3.829